Effects of one substituent (computed, isolated molecules, 298.15 K, ±3 kJ/mol)

Bond dissociation enthalpy:

substituent,molecule,product,bond dissociation enthalpy (kJ/mol)
H,O=C(NCBr)c1ccccc1,O=C(NCBr)c1[c]cccc1 + [H],462.5
methyl,CC(Br)NC(=O)c1ccccc1,CC(Br)NC(=O)c1[c]cccc1 + [H],462.5
ethyl,CCC(Br)NC(=O)c1ccccc1,CCC(Br)NC(=O)c1[c]cccc1 + [H],462.7
trifluoromethyl,O=C(NC(Br)C(F)(F)F)c1ccccc1,O=C(NC(Br)C(F)(F)F)c1[c]cccc1 + [H],463.3
tert-butyl,CC(C)(C)C(Br)NC(=O)c1ccccc1,CC(C)(C)C(Br)NC(=O)c1[c]cccc1 + [H],463.3
isopropyl,CC(C)C(Br)NC(=O)c1ccccc1,CC(C)C(Br)NC(=O)c1[c]cccc1 + [H],463.3
vinyl,C=CC(Br)NC(=O)c1ccccc1,C=CC(Br)NC(=O)c1[c]cccc1 + [H],463.5
phenyl,O=C(NC(Br)c1ccccc1)c1ccccc1,O=C(NC(Br)c1ccccc1)c1[c]cccc1 + [H],463.6
dimethylamino,CN(C)C(Br)NC(=O)c1ccccc1,CN(C)C(Br)NC(=O)c1[c]cccc1 + [H],463.8
fluoro,O=C(NC(F)Br)c1ccccc1,O=C(NC(F)Br)c1[c]cccc1 + [H],464.0
bromo,O=C(NC(Br)Br)c1ccccc1,O=C(NC(Br)Br)c1[c]cccc1 + [H],464.1
cyclopropyl,O=C(NC(Br)C1CC1)c1ccccc1,O=C(NC(Br)C1CC1)c1[c]cccc1 + [H],464.3
mercapto,O=C(NC(S)Br)c1ccccc1,O=C(NC(S)Br)c1[c]cccc1 + [H],464.3
ethynyl,C#CC(Br)NC(=O)c1ccccc1,C#CC(Br)NC(=O)c1[c]cccc1 + [H],464.3
methylthio,CSC(Br)NC(=O)c1ccccc1,CSC(Br)NC(=O)c1[c]cccc1 + [H],464.3
hydroxy,O=C(NC(O)Br)c1ccccc1,O=C(NC(O)Br)c1[c]cccc1 + [H],464.4
chloro,O=C(NC(Cl)Br)c1ccccc1,O=C(NC(Cl)Br)c1[c]cccc1 + [H],464.4
carboxy,O=C(NC(Br)C(=O)O)c1ccccc1,O=C(NC(Br)C(=O)O)c1[c]cccc1 + [H],464.5
benzyl,O=C(NC(Br)Cc1ccccc1)c1ccccc1,O=C(NC(Br)Cc1ccccc1)c1[c]cccc1 + [H],464.7
cyano,N#CC(Br)NC(=O)c1ccccc1,N#CC(Br)NC(=O)c1[c]cccc1 + [H],464.7
acetyl,CC(=O)C(Br)NC(=O)c1ccccc1,CC(=O)C(Br)NC(=O)c1[c]cccc1 + [H],464.8
hydroxymethyl,O=C(NC(Br)CO)c1ccccc1,O=C(NC(Br)CO)c1[c]cccc1 + [H],464.8
formyl,O=CC(Br)NC(=O)c1ccccc1,O=CC(Br)NC(=O)c1[c]cccc1 + [H],465.1
methoxycarbonyl,COC(=O)C(Br)NC(=O)c1ccccc1,COC(=O)C(Br)NC(=O)c1[c]cccc1 + [H],465.4
nitro,O=C(NC(Br)[N+](=O)[O-])c1ccccc1,O=C(NC(Br)[N+](=O)[O-])c1[c]cccc1 + [H],465.5
amino,NC(Br)NC(=O)c1ccccc1,NC(Br)NC(=O)c1[c]cccc1 + [H],465.6
carbamoyl,NC(=O)C(Br)NC(=O)c1ccccc1,NC(=O)C(Br)NC(=O)c1[c]cccc1 + [H],465.7
acetoxy,CC(=O)OC(Br)NC(=O)c1ccccc1,CC(=O)OC(Br)NC(=O)c1[c]cccc1 + [H],465.9
methylsulfonyl,CS(=O)(=O)C(Br)NC(=O)c1ccccc1,CS(=O)(=O)C(Br)NC(=O)c1[c]cccc1 + [H],466.3
acetamido,CC(=O)NC(Br)NC(=O)c1ccccc1,CC(=O)NC(Br)NC(=O)c1[c]cccc1 + [H],467.0
methoxy,COC(Br)NC(=O)c1ccccc1,COC(Br)NC(=O)c1[c]cccc1 + [H],472.6
aminomethyl,NCC(Br)NC(=O)c1ccccc1,NCC(Br)NC(=O)c1[c]cccc1 + [H],474.9

substituent,molecule,product,bond dissociation enthalpy (kJ/mol)
amino,CC(=O)c1cccc(S(=O)(=O)NCN)c1,CC(=O)c1c[c]ccc1 + NCN[S](=O)=O,347.7
aminomethyl,CC(=O)c1cccc(S(=O)(=O)NCCN)c1,CC(=O)c1c[c]ccc1 + NCCN[S](=O)=O,352.3
hydroxymethyl,CC(=O)c1cccc(S(=O)(=O)NCCO)c1,CC(=O)c1c[c]ccc1 + O=[S](=O)NCCO,353.1
isopropyl,CC(=O)c1cccc(S(=O)(=O)NCC(C)C)c1,CC(=O)c1c[c]ccc1 + CC(C)CN[S](=O)=O,353.5
methyl,CCNS(=O)(=O)c1cccc(C(C)=O)c1,CCN[S](=O)=O + CC(=O)c1c[c]ccc1,353.8
H,CNS(=O)(=O)c1cccc(C(C)=O)c1,CN[S](=O)=O + CC(=O)c1c[c]ccc1,354.6
trifluoromethyl,CC(=O)c1cccc(S(=O)(=O)NCC(F)(F)F)c1,CC(=O)c1c[c]ccc1 + O=[S](=O)NCC(F)(F)F,354.8
ethyl,CCCNS(=O)(=O)c1cccc(C(C)=O)c1,CCCN[S](=O)=O + CC(=O)c1c[c]ccc1,355.2
methoxy,COCNS(=O)(=O)c1cccc(C(C)=O)c1,COCN[S](=O)=O + CC(=O)c1c[c]ccc1,355.2
vinyl,C=CCNS(=O)(=O)c1cccc(C(C)=O)c1,C=CCN[S](=O)=O + CC(=O)c1c[c]ccc1,355.3
tert-butyl,CC(=O)c1cccc(S(=O)(=O)NCC(C)(C)C)c1,CC(=O)c1c[c]ccc1 + CC(C)(C)CN[S](=O)=O,355.4
cyclopropyl,CC(=O)c1cccc(S(=O)(=O)NCC2CC2)c1,CC(=O)c1c[c]ccc1 + O=[S](=O)NCC1CC1,355.5
methylthio,CSCNS(=O)(=O)c1cccc(C(C)=O)c1,CSCN[S](=O)=O + CC(=O)c1c[c]ccc1,355.7
acetamido,CC(=O)NCNS(=O)(=O)c1cccc(C(C)=O)c1,CC(=O)NCN[S](=O)=O + CC(=O)c1c[c]ccc1,355.9
dimethylamino,CC(=O)c1cccc(S(=O)(=O)NCN(C)C)c1,CC(=O)c1c[c]ccc1 + CN(C)CN[S](=O)=O,356.9
ethynyl,C#CCNS(=O)(=O)c1cccc(C(C)=O)c1,C#CCN[S](=O)=O + CC(=O)c1c[c]ccc1,357.6
formyl,CC(=O)c1cccc(S(=O)(=O)NCC=O)c1,CC(=O)c1c[c]ccc1 + O=CCN[S](=O)=O,357.7
carboxy,CC(=O)c1cccc(S(=O)(=O)NCC(=O)O)c1,CC(=O)c1c[c]ccc1 + O=C(O)CN[S](=O)=O,358.8
mercapto,CC(=O)c1cccc(S(=O)(=O)NCS)c1,CC(=O)c1c[c]ccc1 + O=[S](=O)NCS,358.8
chloro,CC(=O)c1cccc(S(=O)(=O)NCCl)c1,CC(=O)c1c[c]ccc1 + O=[S](=O)NCCl,359.0
fluoro,CC(=O)c1cccc(S(=O)(=O)NCF)c1,CC(=O)c1c[c]ccc1 + O=[S](=O)NCF,359.1
bromo,CC(=O)c1cccc(S(=O)(=O)NCBr)c1,CC(=O)c1c[c]ccc1 + O=[S](=O)NCBr,359.9
methylsulfonyl,CC(=O)c1cccc(S(=O)(=O)NCS(C)(=O)=O)c1,CC(=O)c1c[c]ccc1 + CS(=O)(=O)CN[S](=O)=O,360.3
methoxycarbonyl,COC(=O)CNS(=O)(=O)c1cccc(C(C)=O)c1,COC(=O)CN[S](=O)=O + CC(=O)c1c[c]ccc1,360.6
acetyl,CC(=O)CNS(=O)(=O)c1cccc(C(C)=O)c1,CC(=O)CN[S](=O)=O + CC(=O)c1c[c]ccc1,361.0
carbamoyl,CC(=O)c1cccc(S(=O)(=O)NCC(N)=O)c1,CC(=O)c1c[c]ccc1 + NC(=O)CN[S](=O)=O,361.0
nitro,CC(=O)c1cccc(S(=O)(=O)NC[N+](=O)[O-])c1,CC(=O)c1c[c]ccc1 + O=[N+]([O-])CN[S](=O)=O,362.3
hydroxy,CC(=O)c1cccc(S(=O)(=O)NCO)c1,CC(=O)c1c[c]ccc1 + O=[S](=O)NCO,362.7
cyano,CC(=O)c1cccc(S(=O)(=O)NCC#N)c1,CC(=O)c1c[c]ccc1 + N#CCN[S](=O)=O,362.7
acetoxy,CC(=O)OCNS(=O)(=O)c1cccc(C(C)=O)c1,CC(=O)OCN[S](=O)=O + CC(=O)c1c[c]ccc1,364.4

Hydration of the carbonyl group with O:

substituent,molecule,product,reaction enthalpy (kJ/mol)
nitro,O=C(O)c1cccc(C(=O)C[N+](=O)[O-])c1,O=C(O)c1cccc(C(O)(O)C[N+](=O)[O-])c1,-35.4
methylsulfonyl,CS(=O)(=O)CC(=O)c1cccc(C(=O)O)c1,CS(=O)(=O)CC(O)(O)c1cccc(C(=O)O)c1,-34.7
methoxycarbonyl,COC(=O)CC(=O)c1cccc(C(=O)O)c1,COC(=O)CC(O)(O)c1cccc(C(=O)O)c1,-33.4
carboxy,O=C(O)CC(=O)c1cccc(C(=O)O)c1,O=C(O)CC(O)(O)c1cccc(C(=O)O)c1,-32.8
fluoro,O=C(O)c1cccc(C(=O)CF)c1,O=C(O)c1cccc(C(O)(O)CF)c1,-31.9
amino,NCC(=O)c1cccc(C(=O)O)c1,NCC(O)(O)c1cccc(C(=O)O)c1,-31.1
mercapto,O=C(O)c1cccc(C(=O)CS)c1,O=C(O)c1cccc(C(O)(O)CS)c1,-30.9
chloro,O=C(O)c1cccc(C(=O)CCl)c1,O=C(O)c1cccc(C(O)(O)CCl)c1,-29.9
dimethylamino,CN(C)CC(=O)c1cccc(C(=O)O)c1,CN(C)CC(O)(O)c1cccc(C(=O)O)c1,-29.6
carbamoyl,NC(=O)CC(=O)c1cccc(C(=O)O)c1,NC(=O)CC(O)(O)c1cccc(C(=O)O)c1,-28.7
methoxy,COCC(=O)c1cccc(C(=O)O)c1,COCC(O)(O)c1cccc(C(=O)O)c1,-27.9
aminomethyl,NCCC(=O)c1cccc(C(=O)O)c1,NCCC(O)(O)c1cccc(C(=O)O)c1,-27.2
cyano,N#CCC(=O)c1cccc(C(=O)O)c1,N#CCC(O)(O)c1cccc(C(=O)O)c1,-27.1
bromo,O=C(O)c1cccc(C(=O)CBr)c1,O=C(O)c1cccc(C(O)(O)CBr)c1,-27.0
acetoxy,CC(=O)OCC(=O)c1cccc(C(=O)O)c1,CC(=O)OCC(O)(O)c1cccc(C(=O)O)c1,-26.6
acetamido,CC(=O)NCC(=O)c1cccc(C(=O)O)c1,CC(=O)NCC(O)(O)c1cccc(C(=O)O)c1,-25.3
methylthio,CSCC(=O)c1cccc(C(=O)O)c1,CSCC(O)(O)c1cccc(C(=O)O)c1,-25.3
ethynyl,C#CCC(=O)c1cccc(C(=O)O)c1,C#CCC(O)(O)c1cccc(C(=O)O)c1,-24.4
vinyl,C=CCC(=O)c1cccc(C(=O)O)c1,C=CCC(O)(O)c1cccc(C(=O)O)c1,-23.9
hydroxy,O=C(O)c1cccc(C(=O)CO)c1,O=C(O)c1cccc(C(O)(O)CO)c1,-21.8
phenyl,O=C(O)c1cccc(C(=O)Cc2ccccc2)c1,O=C(O)c1cccc(C(O)(O)Cc2ccccc2)c1,-20.5
cyclopropyl,O=C(O)c1cccc(C(=O)CC2CC2)c1,O=C(O)c1cccc(C(O)(O)CC2CC2)c1,-20.4
trifluoromethyl,O=C(O)c1cccc(C(=O)CC(F)(F)F)c1,O=C(O)c1cccc(C(O)(O)CC(F)(F)F)c1,-19.5
hydroxymethyl,O=C(O)c1cccc(C(=O)CCO)c1,O=C(O)c1cccc(C(O)(O)CCO)c1,-16.9
methyl,CCC(=O)c1cccc(C(=O)O)c1,CCC(O)(O)c1cccc(C(=O)O)c1,-13.3
H,CC(=O)c1cccc(C(=O)O)c1,CC(O)(O)c1cccc(C(=O)O)c1,-12.8
ethyl,CCCC(=O)c1cccc(C(=O)O)c1,CCCC(O)(O)c1cccc(C(=O)O)c1,-12.8
isopropyl,CC(C)CC(=O)c1cccc(C(=O)O)c1,CC(C)CC(O)(O)c1cccc(C(=O)O)c1,-9.0
tert-butyl,CC(C)(C)CC(=O)c1cccc(C(=O)O)c1,CC(C)(C)CC(O)(O)c1cccc(C(=O)O)c1,-5.0